# Computed reaction enthalpies from bond strengths (gas phase, 298.15 K, bond dissociation enthalpies in kJ/mol, ±2 kJ/mol)

COC=CCCCO + F → OCCF + CC=COC
Broken: C-C in COC=CCCCO 317, F-H in F 570
Formed: C-F in OCCF 476, C-H in CC=COC 362
ΔH = 887 - 838 = 49 kJ/mol